Calculated positions (nm), a relaxed molecule. Atoms in no particular order

25
C12H9N3S
H -0.1397 -0.1009 -0.3209
C -0.1782 -0.2526 -0.1740
H -0.0826 -0.2376 0.1509
N 0.0401 -0.0416 0.2254
H 0.2002 0.2607 -0.1421
C -0.0957 -0.2089 0.0477
H 0.1158 0.0050 0.4113
C 0.1054 0.0398 0.3093
H 0.1914 0.4384 -0.1351
N -0.3030 -0.4069 -0.3407
H -0.0200 0.0468 -0.1609
H 0.0464 0.3404 -0.1019
C 0.0276 0.0015 0.1002
H -0.2026 -0.3866 -0.0080
C -0.1625 -0.2918 -0.0408
S 0.2020 0.3498 0.0809
C -0.0602 -0.0480 -0.1285
C 0.1574 0.1614 0.2706
C -0.2473 -0.3381 -0.2661
C 0.1544 0.3456 -0.0922
N 0.0741 0.1178 0.0516
C -0.0441 -0.0865 0.0047
C 0.1385 0.1970 0.1365
C -0.1270 -0.1303 -0.2177
H 0.2100 0.2257 0.3395

SMILES: CSc1ccnc(-c2ccc(C#N)cc2)n1